Conformers (computed, isolated molecules, atoms numbered as in the SMILES, hydrogens last, machine-learned potential, ±0.1 kcal/mol)

**COCc1ccc([S@](C)=O)cc1**

conformer	shape	ΔE (kcal/mol)
1	C1-O2-C3-C4 -70°; O2-C3-C4-C5 -46°; C6-C7-S8-C9 -78°	0.00
2	C1-O2-C3-C4 71°; O2-C3-C4-C5 -143°; C6-C7-S8-C9 105°	0.07
3	C1-O2-C3-C4 178°; O2-C3-C4-C5 -24°; C6-C7-S8-C9 -77°	0.36
4	C1-O2-C3-C4 -178°; O2-C3-C4-C5 -147°; C6-C7-S8-C9 104°	0.37

**CCO[C@H]1CC[C@H](/C=C/c2ccccc2)N1**

conformer	shape	ΔE (kcal/mol)
1	C1-C2-O3-C4 -171°; C2-O3-C4-C5 176°; C6-C7-C8-C9 121°; C8-C9-C10-C11 168°	0.00
2	C1-C2-O3-C4 -173°; C2-O3-C4-C5 175°; C6-C7-C8-C9 -107°; C8-C9-C10-C11 -164°	0.94
3	C1-C2-O3-C4 180°; C2-O3-C4-C5 80°; C6-C7-C8-C9 -107°; C8-C9-C10-C11 -11°	1.22
4	C1-C2-O3-C4 177°; C2-O3-C4-C5 175°; C6-C7-C8-C9 8°; C8-C9-C10-C11 166°	1.54
5	C1-C2-O3-C4 180°; C2-O3-C4-C5 176°; C6-C7-C8-C9 -130°; C8-C9-C10-C11 168°	1.64